Calculated isomers of C7H11BrO3 (isolated molecules, 298.15 K, ±0.2 kcal/mol):

isomer	enthalpy above the lowest of these (kcal/mol)
CC(=O)O[C@@H](Br)CC[C@@H]1CO1	0.0
CC(=O)O[C@@H](Br)CC[C@H]1CO1	0.3